## Computed isomers of C9H14O (isolated molecules, 298.15 K, from a machine-learned potential, ±0.5 kcal/mol)

isomer,enthalpy above the lowest of these (kcal/mol)
C=C(C)C[C@@H](C=O)C1CC1,0.0
C=C(C)/C=C/C=C/COC,6.4
CC#CC/C(O)=C/C(C)C,7.3
C=C(C)[C@@H]1CC[C@H]1[C@@H]1CO1,17.2
CC#CCOCC1CCC1,31.0